Conformers (calculated, isolated molecules, atoms numbered as in the SMILES, hydrogens last, machine-learned potential, ±0.1 kcal/mol)

C=C(C)C[P@H]c1ccccc1:

conformer: shape | ΔE (kcal/mol)
1: C1-C2-C4-P5 100°; C2-C4-P5-C6 -79°; C4-P5-C6-C7 -83° | 0.00
2: C1-C2-C4-P5 84°; C2-C4-P5-C6 44°; C4-P5-C6-C7 92° | 0.25
3: C1-C2-C4-P5 -103°; C2-C4-P5-C6 175°; C4-P5-C6-C7 -78° | 0.59
4: C1-C2-C4-P5 103°; C2-C4-P5-C6 168°; C4-P5-C6-C7 107° | 1.25

C=C[C@H]1S[C@]2(O)CCC[C@H]2[C@@H]1CN[C@@]1(O)COC[C@H](C)C1:

1: C1-C2-C3-S4 120°; S4-C5-O6-H26 -40°; C10-C11-C12-N13 -52°; C11-C12-N13-C14 -165°; C12-N13-C14-O15 69°; N13 on C14 equatorial; O15 on C14 axial; C20 on C19 axial | 0.00
2: C1-C2-C3-S4 -6°; S4-C5-O6-H26 23°; C10-C11-C12-N13 -60°; C11-C12-N13-C14 173°; C12-N13-C14-O15 -55°; N13 on C14 equatorial; O15 on C14 axial; C20 on C19 axial; hydrogen bond O15-H···O17 2.30 Å | 0.74
3: C1-C2-C3-S4 114°; S4-C5-O6-H26 33°; C10-C11-C12-N13 -179°; C11-C12-N13-C14 -69°; C12-N13-C14-O15 65°; N13 on C14 equatorial; O15 on C14 axial; C20 on C19 axial | 0.82
4: C1-C2-C3-S4 119°; S4-C5-O6-H26 -53°; C10-C11-C12-N13 -176°; C11-C12-N13-C14 -167°; C12-N13-C14-O15 64°; N13 on C14 equatorial; O15 on C14 axial; C20 on C19 axial | 1.37
5: C1-C2-C3-S4 119°; S4-C5-O6-H26 -50°; C10-C11-C12-N13 69°; C11-C12-N13-C14 -175°; C12-N13-C14-O15 61°; N13 on C14 equatorial; O15 on C14 axial; C20 on C19 axial | 2.12

C=C[C@H]1S[C@]2(O)CCC[C@H]2[C@@H]1CN[C@@]1(O)COC[C@@H](C)C1:

1: C1-C2-C3-S4 120°; S4-C5-O6-H26 -39°; C10-C11-C12-N13 -54°; C11-C12-N13-C14 -161°; C12-N13-C14-O15 -46°; N13 on C14 equatorial; O15 on C14 axial; C20 on C19 equatorial; hydrogen bond O15-H···O17 2.26 Å | 0.00
2: C1-C2-C3-S4 117°; S4-C5-O6-H26 -53°; C10-C11-C12-N13 -173°; C11-C12-N13-C14 -98°; C12-N13-C14-O15 -58°; N13 on C14 equatorial; O15 on C14 axial; C20 on C19 equatorial; hydrogen bond O15-H···O17 2.26 Å | 1.89
3: C1-C2-C3-S4 -122°; S4-C5-O6-H26 18°; C10-C11-C12-N13 -56°; C11-C12-N13-C14 -152°; C12-N13-C14-O15 -47°; N13 on C14 equatorial; O15 on C14 axial; C20 on C19 equatorial; hydrogen bond O15-H···O17 2.25 Å | 2.01
4: C1-C2-C3-S4 119°; S4-C5-O6-H26 -47°; C10-C11-C12-N13 69°; C11-C12-N13-C14 -172°; C12-N13-C14-O15 70°; N13 on C14 equatorial; O15 on C14 axial; C20 on C19 equatorial | 3.06
5: C1-C2-C3-S4 113°; S4-C5-O6-H26 -52°; C10-C11-C12-N13 171°; C11-C12-N13-C14 160°; C12-N13-C14-O15 -55°; N13 on C14 equatorial; O15 on C14 axial; C20 on C19 equatorial | 3.41

C=C[C@H]1S[C@]2(O)CCC[C@@H]2[C@@H]1CN[C@]1(O)COC[C@@H](C)C1:

1: C1-C2-C3-S4 114°; S4-C5-O6-H26 34°; C10-C11-C12-N13 168°; C11-C12-N13-C14 175°; C12-N13-C14-O15 -60°; N13 on C14 equatorial; O15 on C14 axial; C20 on C19 axial; hydrogen bond O15-H···O17 2.30 Å | 0.00
2: C1-C2-C3-S4 111°; S4-C5-O6-H26 40°; C10-C11-C12-N13 174°; C11-C12-N13-C14 -85°; C12-N13-C14-O15 44°; N13 on C14 equatorial; O15 on C14 axial; C20 on C19 axial; hydrogen bond O15-H···O17 2.25 Å | 0.93
3: C1-C2-C3-S4 117°; S4-C5-O6-H26 -34°; C10-C11-C12-N13 60°; C11-C12-N13-C14 173°; C12-N13-C14-O15 -65°; N13 on C14 equatorial; O15 on C14 axial; C20 on C19 axial | 1.74
4: C1-C2-C3-S4 104°; S4-C5-O6-H26 -27°; C10-C11-C12-N13 176°; C11-C12-N13-C14 -104°; C12-N13-C14-O15 -62°; N13 on C14 equatorial; O15 on C14 axial; C20 on C19 axial | 2.91
5: C1-C2-C3-S4 -16°; S4-C5-O6-H26 -165°; C10-C11-C12-N13 -69°; C11-C12-N13-C14 -164°; C12-N13-C14-O15 -53°; N13 on C14 axial; O15 on C14 equatorial; C20 on C19 equatorial | 4.64